**Reaction energies, computed (isolated molecules, 298.15 K, from a machine-learned potential, ±0.03 eV)**

| reaction | reaction enthalpy (eV) |
| --- | --- |
| C=CN1CCC(S)CC1 + C=CC=C (1,3-butadiene) → SC1CCN(C2CC=CCC2)CC1 | -1.451 |
| C=CN1CCC(S)CC1 + Cl (hydrogen chloride) → SC1CCN(CCCl)CC1 | -0.384 |
| C=CN1CCC(S)CC1 + O (water) → CC(O)N1CCC(S)CC1 | -0.497 |
| C=CN1CCC(S)CC1 + ClCl (chlorine) → C=CN1CCC(S)CC1Cl + Cl (hydrogen chloride) | -1.375 |
| C=CN1CCC(S)CC1 + Cl (hydrogen chloride) → CC(Cl)N1CCC(S)CC1 | -0.759 |
| C=CN1CCC(S)CC1 + ClCl (chlorine) → C=CN1CCC(S)C(Cl)C1 + Cl (hydrogen chloride) | -1.333 |
| C=CN1CCC(S)CC1 + [H][H] (hydrogen) → CCN1CCC(S)CC1 | -1.103 |
| C=CN1CCC(S)CC1 + BrBr (bromine) → SC1CCN(C(Br)CBr)CC1 | -1.194 |